Relaxed molecules: calculated positions (Å); atoms in the order of the SMILES, hydrogens last

22
C8H12O2
C 2.260 -0.547 0.283
C 1.030 -1.051 0.150
C 0.241 -0.933 -1.091
C -0.110 0.207 -1.696
C 0.166 1.600 -1.226
C -1.133 2.384 -1.053
C 0.368 -1.803 1.268
C -0.806 -1.050 1.843
O -1.015 0.128 1.732
O -1.616 -1.869 2.549
H 2.810 -0.651 1.208
H 2.738 -0.026 -0.533
H -0.115 -1.869 -1.511
H -0.710 0.127 -2.597
H 0.802 2.107 -1.956
H 0.709 1.574 -0.283
H -1.703 2.411 -1.982
H -0.929 3.411 -0.754
H -1.749 1.922 -0.285
H 0.011 -2.779 0.936
H 1.065 -1.983 2.089
H -2.315 -1.310 2.909

Bonds of each atom but hydrogen, with their lengths:
C1: C2 1.336, H11 1.081, H12 1.080
C2: C1 1.336, C3 1.475, C7 1.501
C3: C2 1.475, C4 1.337, H13 1.086
C4: C3 1.337, C5 1.496, H14 1.085
C5: C4 1.496, C6 1.527, H15 1.093, H16 1.088
C6: C5 1.527, H17 1.090, H18 1.089, H19 1.088
C7: C2 1.501, C8 1.509, H20 1.091, H21 1.092
C8: C7 1.509, O9 1.202, O10 1.351
O9: C8 1.202
O10: C8 1.351, H22 0.965

Double bonds: C1=C2, C3=C4, C8=O9

C3=C4 Z: C2 and C5 on the same side

SMILES: C=C(/C=C\CC)CC(=O)O

20
C9H9ClO
O -2.747 2.580 1.492
C -2.077 2.696 0.523
Cl -2.205 4.163 -0.499
C -1.065 1.726 -0.011
C -0.944 0.477 0.855
C 0.076 -0.471 0.285
C -0.294 -1.433 -0.653
C 0.656 -2.283 -1.211
C 1.991 -2.178 -0.837
C 2.370 -1.221 0.098
C 1.418 -0.374 0.653
H -0.113 2.253 -0.090
H -1.354 1.478 -1.034
H -0.667 0.767 1.867
H -1.917 -0.011 0.921
H -1.333 -1.525 -0.941
H 0.352 -3.027 -1.933
H 2.728 -2.840 -1.267
H 3.405 -1.139 0.398
H 1.717 0.364 1.387

Bonds of each atom but hydrogen, with their lengths:
O1: C2 1.184
C2: O1 1.184, Cl3 1.792, C4 1.500
Cl3: C2 1.792
C4: C2 1.500, C5 1.525, H12 1.091, H13 1.092
C5: C4 1.525, C6 1.505, H14 1.089, H15 1.091
C6: C5 1.505, C7 1.394, C11 1.395
C7: C6 1.394, C8 1.392, H16 1.082
C8: C7 1.392, C9 1.390, H17 1.080
C9: C8 1.390, C10 1.391, H18 1.080
C10: C9 1.391, C11 1.390, H19 1.081
C11: C6 1.395, C10 1.390, H20 1.083

Double bond: O1=C2
Aromatic bonds: C6:C7, C6:C11, C7:C8, C8:C9, C9:C10, C10:C11

SMILES: O=C(Cl)CCc1ccccc1

26
C11H14O
C 1.766 2.591 -2.867
C 1.761 2.178 -1.735
C 1.718 1.670 -0.367
C 1.043 0.303 -0.274
C 0.891 -0.127 1.152
C -0.251 -0.252 1.839
C -1.615 -0.004 1.347
C -1.947 1.078 0.633
C -2.630 -1.045 1.726
O 1.909 -0.601 -0.958
C 1.365 -1.772 -1.372
C 0.112 -2.201 -1.223
H 1.782 2.954 -3.864
H 1.177 2.371 0.270
H 2.730 1.583 0.031
H 0.080 0.338 -0.784
H 1.824 -0.384 1.642
H -0.184 -0.637 2.852
H -1.228 1.853 0.408
H -2.960 1.224 0.283
H -3.620 -0.784 1.359
H -2.679 -1.150 2.811
H -2.352 -2.020 1.324
H 2.113 -2.364 -1.880
H -0.657 -1.642 -0.712
H -0.147 -3.161 -1.639

Bonds of each atom but hydrogen, with their lengths:
C1: C2 1.205, H13 1.061
C2: C1 1.205, C3 1.460
C3: C2 1.460, C4 1.527, H14 1.091, H15 1.091
C4: C3 1.527, C5 1.497, O10 1.427, H16 1.090
C5: C4 1.497, C6 1.339, H17 1.085
C6: C5 1.339, C7 1.471, H18 1.086
C7: C6 1.471, C8 1.338, C9 1.503
C8: C7 1.338, H19 1.081, H20 1.082
C9: C7 1.503, H21 1.088, H22 1.091, H23 1.091
O10: C4 1.427, C11 1.356
C11: O10 1.356, C12 1.333, H24 1.081
C12: C11 1.333, H25 1.079, H26 1.078

Double bonds: C5=C6, C7=C8, C11=C12
Triple bond: C1#C2

C4 [C@H]: H16, C5, O10 anticlockwise seen from C3
C5=C6 Z: C4 and C7 on the same side

SMILES: C#CC[C@H](/C=C\C(=C)C)OC=C

26
C6H13NO4S2
C 0.078 -1.995 -1.052
N 0.814 -0.828 -0.562
C 1.797 -1.013 0.471
S 1.084 -1.293 2.098
C 0.057 0.113 2.363
O 2.179 -1.269 3.022
O 0.246 -2.455 2.010
C 0.578 0.444 -0.976
O 1.142 1.417 -0.491
C -0.450 0.634 -2.068
S -2.077 1.032 -1.337
C -1.683 2.674 -0.738
O -2.220 0.165 -0.140
H -0.992 -1.845 -0.936
H 0.328 -2.203 -2.092
H 0.357 -2.845 -0.440
H 2.399 -1.904 0.291
H 2.429 -0.132 0.539
H -0.743 0.117 1.623
H 0.670 1.008 2.303
H -0.347 -0.017 3.364
H -0.152 1.476 -2.689
H -0.610 -0.244 -2.684
H -2.550 2.986 -0.162
H -0.787 2.637 -0.123
H -1.541 3.337 -1.591

Bonds of each atom but hydrogen, with their lengths:
C1: N2 1.464, H14 1.087, H15 1.090, H16 1.084
N2: C1 1.464, C3 1.438, C8 1.358
C3: N2 1.438, S4 1.798, H17 1.090, H18 1.086
S4: C3 1.798, C5 1.761, O6 1.433, O7 1.435
C5: S4 1.761, H19 1.090, H20 1.086, H21 1.087
O6: S4 1.433
O7: S4 1.435
C8: N2 1.358, O9 1.225, C10 1.512
O9: C8 1.225
C10: C8 1.512, S11 1.828, H22 1.088, H23 1.084
S11: C10 1.828, C12 1.792, O13 1.485
C12: S11 1.792, H24 1.087, H25 1.087, H26 1.090
O13: S11 1.485

Double bonds: S4=O6, S4=O7, C8=O9, S11=O13

SMILES: CN(CS(C)(=O)=O)C(=O)C[S@](C)=O

26
C9H14O3
O 1.109 1.124 -1.545
C 0.119 0.485 -1.249
C 0.162 -0.766 -0.418
C 1.479 -0.961 0.294
C 1.833 -0.014 1.463
C 2.457 -1.226 2.190
C 1.611 -2.144 1.280
C -1.236 0.976 -1.748
O -1.060 2.028 -2.654
C -2.077 1.452 -0.585
C -3.528 1.327 -0.628
O -2.737 0.438 0.172
H -0.044 -1.599 -1.100
H -0.675 -0.749 0.284
H 2.298 -0.975 -0.424
H 2.462 0.845 1.246
H 0.927 0.321 1.971
H 2.314 -1.305 3.264
H 3.517 -1.317 1.962
H 2.057 -3.066 0.914
H 0.648 -2.370 1.740
H -1.759 0.139 -2.224
H -0.111 2.218 -2.644
H -1.638 2.250 0.003
H -3.986 0.870 -1.496
H -4.140 2.019 -0.066

Bonds of each atom but hydrogen, with their lengths:
O1: C2 1.215
C2: O1 1.215, C3 1.502, C8 1.525
C3: C2 1.502, C4 1.510, H13 1.096, H14 1.093
C4: C3 1.510, C5 1.546, C7 1.546, H15 1.089
C5: C4 1.546, C6 1.545, H16 1.087, H17 1.091
C6: C5 1.545, C7 1.545, H18 1.086, H19 1.088
C7: C4 1.546, C6 1.545, H20 1.088, H21 1.091
C8: C2 1.525, O9 1.399, C10 1.512, H22 1.096
O9: C8 1.399, H23 0.968
C10: C8 1.512, C11 1.457, O12 1.427, H24 1.084
C11: C10 1.457, O12 1.434, H25 1.083, H26 1.081
O12: C10 1.427, C11 1.434

Double bond: O1=C2

C8 [C@H]: H22, O9, C10 anticlockwise seen from C2

SMILES: O=C(CC1CCC1)[C@H](O)[C@H]1CO1

22
C8H11BO2
C -1.486 -3.905 -1.649
C -1.602 -2.711 -1.768
C -1.708 -1.257 -1.907
C -0.403 -0.568 -1.620
C -0.245 0.337 -0.655
C 1.035 1.011 -0.376
C 1.066 2.393 0.187
C 1.505 1.245 1.069
B 0.636 0.815 2.282
O -0.674 1.192 2.346
O 1.124 0.073 3.324
H -1.387 -4.956 -1.538
H -2.478 -0.883 -1.232
H -2.037 -1.031 -2.925
H 0.439 -0.853 -2.243
H -1.085 0.605 -0.025
H 1.833 0.760 -1.061
H 1.824 3.071 -0.173
H 0.115 2.845 0.433
H 2.577 1.138 1.176
H -1.094 0.857 3.142
H 2.041 -0.175 3.212

Bonds of each atom but hydrogen, with their lengths:
C1: C2 1.206, H12 1.061
C2: C1 1.206, C3 1.464
C3: C2 1.464, C4 1.503, H13 1.090, H14 1.093
C4: C3 1.503, C5 1.332, H15 1.086
C5: C4 1.332, C6 1.473, H16 1.084
C6: C5 1.473, C7 1.493, C8 1.537, H17 1.081
C7: C6 1.493, C8 1.513, H18 1.079, H19 1.081
C8: C6 1.537, C7 1.513, B9 1.553, H20 1.083
B9: C8 1.553, O10 1.365, O11 1.369
O10: B9 1.365, H21 0.960
O11: B9 1.369, H22 0.957

Double bond: C4=C5
Triple bond: C1#C2

C4=C5 E: C3 and C6 on opposite sides

SMILES: C#CC/C=C/[C@H]1C[C@H]1B(O)O

29
C9H16N2OSi
C 0.517 -4.229 -0.427
C 1.750 -3.366 -0.453
O 2.506 -3.339 -1.398
C 1.994 -2.508 0.777
C 1.022 -1.373 0.814
C 1.001 -0.219 0.007
C -0.117 0.501 0.398
Si -0.817 2.127 -0.200
C 0.554 3.388 -0.215
C -1.509 1.903 -1.915
C -2.169 2.622 0.991
N -0.678 -0.255 1.381
N -0.013 -1.389 1.654
H 0.312 -4.619 -1.419
H 0.687 -5.060 0.261
H -0.333 -3.666 -0.045
H 3.017 -2.140 0.731
H 1.859 -3.107 1.678
H 1.712 0.050 -0.756
H 1.364 3.072 -0.876
H 0.191 4.353 -0.571
H 0.971 3.527 0.782
H -0.737 1.558 -2.603
H -2.312 1.165 -1.920
H -1.909 2.841 -2.302
H -2.604 3.578 0.697
H -1.786 2.733 2.006
H -2.979 1.890 1.007
H -1.496 -0.038 1.918

Bonds of each atom but hydrogen, with their lengths:
C1: C2 1.505, H14 1.085, H15 1.092, H16 1.089
C2: C1 1.505, O3 1.210, C4 1.519
O3: C2 1.210
C4: C2 1.519, C5 1.495, H17 1.088, H18 1.090
C5: C4 1.495, C6 1.408, N13 1.333
C6: C5 1.408, C7 1.386, H19 1.077
C7: C6 1.386, Si8 1.869, N12 1.361
Si8: C7 1.869, C9 1.863, C10 1.863, C11 1.869
C9: Si8 1.863, H20 1.092, H21 1.091, H22 1.090
C10: Si8 1.863, H23 1.090, H24 1.091, H25 1.091
C11: Si8 1.869, H26 1.091, H27 1.091, H28 1.092
N12: C7 1.361, N13 1.343, H29 1.002
N13: C5 1.333, N12 1.343

Double bond: C2=O3
Aromatic bonds: C5:C6, C5:N13, C6:C7, C7:N12, N12:N13

SMILES: CC(=O)Cc1cc([Si](C)(C)C)[nH]n1

20
C4H10NO4P
C 0.376 2.146 0.423
O -0.097 1.270 -0.612
P 0.154 -0.287 -0.489
O 1.477 -0.635 0.042
C -1.202 -0.974 0.459
C -1.151 -0.614 1.940
N 0.023 -0.899 2.554
O -2.116 -0.145 2.511
O -0.187 -0.789 -1.937
C 0.734 -0.501 -3.002
H 0.401 3.142 -0.005
H 1.372 1.847 0.738
H -0.311 2.126 1.266
H -1.134 -2.059 0.356
H -2.152 -0.637 0.057
H 0.850 -1.056 1.997
H 0.114 -0.619 3.514
H 1.735 -0.827 -2.728
H 0.731 0.565 -3.215
H 0.383 -1.054 -3.865

Bonds of each atom but hydrogen, with their lengths:
C1: O2 1.436, H11 1.084, H12 1.087, H13 1.088
O2: C1 1.436, P3 1.582
P3: O2 1.582, O4 1.467, C5 1.791, O9 1.570
O4: P3 1.467
C5: P3 1.791, C6 1.525, H14 1.092, H15 1.085
C6: C5 1.525, N7 1.355, O8 1.215
N7: C6 1.355, H16 1.009, H17 1.004
O8: C6 1.215
O9: P3 1.570, C10 1.437
C10: O9 1.437, H18 1.088, H19 1.087, H20 1.083

Double bonds: P3=O4, C6=O8

SMILES: COP(=O)(CC(N)=O)OC